**Deprotonation enthalpies (calculated, isolated molecules, 298.15 K, from a machine-learned potential, ±0.5 kcal/mol)**

**CSCC(N)c1ccc(Cl)cc1**

ion formed               atom  deprotonation enthalpy (kcal/mol)
CSCC([NH-])c1ccc(Cl)cc1  N     379.9

**CC(C)c1ccc2c(O)c[nH]c2c1**

ion formed                   atom  deprotonation enthalpy (kcal/mol)
CC(C)c1ccc2c(O)c[n-]c2c1     N     349.3
CC(C)c1ccc2c([O-])c[nH]c2c1  O     352.8

**CC(=O)OCC(N)(O)[SiH3]**

ion formed                  atom  deprotonation enthalpy (kcal/mol)
[CH2-]C(=O)OCC(N)(O)[SiH3]  C     355.0
CC(=O)OCC(N)([O-])[SiH3]    O     356.7
CC(=O)OCC([NH-])(O)[SiH3]   N     369.8

**Clc1cc2cccc(C3CC3)c2[nH]1**

ion formed                 atom  deprotonation enthalpy (kcal/mol)
Clc1cc2cccc(C3CC3)c2[n-]1  N     338.3

**CS(=O)CC1CC1**

ion formed         atom  deprotonation enthalpy (kcal/mol)
[CH2-]S(=O)CC1CC1  C     374.4
CS(=O)[CH-]C1CC1   C     374.6

**CS(=O)(=O)c1cc2cccc(CN)c2[nH]1**

ion formed                           atom  deprotonation enthalpy (kcal/mol)
CS(=O)(=O)c1cc2cccc(CN)c2[n-]1       N     332.3
[CH2-]S(=O)(=O)c1cc2cccc(CN)c2[nH]1  C     359.9

**NCC(=O)CCC=O**

ion formed        atom  deprotonation enthalpy (kcal/mol)
NCC(=O)C[CH-]C=O  C     352.7
NCC(=O)[CH-]CC=O  C     353.3
N[CH-]C(=O)CCC=O  C     358.7
[NH-]CC(=O)CCC=O  N     378.5

**CSCC(N)CC=O**

ion formed       atom  deprotonation enthalpy (kcal/mol)
CSCC(N)[CH-]C=O  C     356.9
CSCC([NH-])CC=O  N     384.2

**NC1(C(=O)c2ncc3ccc4c(c3n2)CCNC4)CCCC1**

ion formed                                 atom  deprotonation enthalpy (kcal/mol)
[NH-]C1(C(=O)c2ncc3ccc4c(c3n2)CCNC4)CCCC1  N     372.8
NC1(C(=O)c2ncc3ccc4c(c3n2)CC[N-]C4)CCCC1   N     374.4

**C=CCOC(=O)CC(N)=O**

ion formed             atom  deprotonation enthalpy (kcal/mol)
C=CCOC(=O)[CH-]C(N)=O  C     343.0
C=CCOC(=O)CC([NH-])=O  N     355.7